Calculated conformers of Cc1ccc(COC(=N)CC(C)C)cc1 (gas phase, atoms numbered as in the SMILES, hydrogens last, ±0.4 kJ/mol)

conformer	shape	ΔE (kJ/mol)
1	C4-C5-C6-O7 -75°; C5-C6-O7-C8 -82°; C6-O7-C8-N9 -9°; O7-C8-C10-C11 -62°; C8-C10-C11-C12 -57°	0.0
2	C4-C5-C6-O7 108°; C5-C6-O7-C8 -79°; C6-O7-C8-N9 -9°; O7-C8-C10-C11 -60°; C8-C10-C11-C12 -180°	0.1
3	C4-C5-C6-O7 -76°; C5-C6-O7-C8 -84°; C6-O7-C8-N9 -7°; O7-C8-C10-C11 -105°; C8-C10-C11-C12 58°	3.0
4	C4-C5-C6-O7 -97°; C5-C6-O7-C8 -179°; C6-O7-C8-N9 -1°; O7-C8-C10-C11 -60°; C8-C10-C11-C12 180°	3.4
5	C4-C5-C6-O7 123°; C5-C6-O7-C8 -175°; C6-O7-C8-N9 0°; O7-C8-C10-C11 -54°; C8-C10-C11-C12 -58°	4.3